## Calculated dissociation curves (isolated molecules, molecules kept rigid in the shapes that they have in contact, zero with the same shapes far apart, ±0.1 kcal/mol)

### Oc1ccccc1 and O=CC=O, H···O

distance (Å),energy (kcal/mol)
1.56,-2.1
1.76,-5.5
1.96,-6.2
2.16,-5.8
2.36,-5.0
2.66,-3.8
2.96,-2.7
3.46,-1.6
3.96,-0.9
4.96,-0.3
5.96,-0.1
7.96,0.0

### O=CC(=O)S and CCO, C···O

distance (Å),energy (kcal/mol)
2.26,-2.7
2.46,-5.6
2.66,-6.2
2.86,-5.9
3.06,-5.1
3.36,-3.9
3.66,-2.8
4.16,-1.7
4.66,-1.0
5.66,-0.4
6.66,-0.2
8.66,-0.1

### C#C/C=C/CS and O, S···H

distance (Å),energy (kcal/mol)
2.09,-2.1
2.29,-4.3
2.49,-4.7
2.69,-4.5
2.89,-3.9
3.19,-3.0
3.49,-2.2
3.99,-1.2
4.49,-0.7
5.49,-0.3
6.49,-0.1
8.49,0.0